Bond dissociation enthalpies, calculated (isolated molecules, 298.15 K, some bonds left out, ±0.5 kcal/mol)

CC(C)COC(=O)CC1CC1:

bond: radicals formed; bond dissociation enthalpy (kcal/mol)
C-C: methyl radical, [CH3] + C[CH]COC(=O)CC1CC1; 89.4
C-C: isopropyl radical, C[CH]C + [CH2]OC(=O)CC1CC1; 88.3
C-O: [CH2]C(C)C + [O]C(=O)CC1CC1; 89.8
C-O: CC(C)C[O] + O=[C]CC1CC1; 99.7
C-C: CC(C)CO[C]=O + [CH2]C1CC1; 90.0
C-C: [CH2]C(=O)OCC(C)C + [CH]1CC1; 94.7
C-H: [CH2]C(C)COC(=O)CC1CC1 + hydrogen atom, [H]; 102.2
C-H: C[C](C)COC(=O)CC1CC1 + hydrogen atom, [H]; 97.2
C-H: CC(C)[CH]OC(=O)CC1CC1 + hydrogen atom, [H]; 98.3
C-H: CC(C)COC(=O)[CH]C1CC1 + hydrogen atom, [H]; 90.2
C-H: CC(C)COC(=O)C[C]1CC1 + hydrogen atom, [H]; 106.7
C-H: CC(C)COC(=O)CC1[CH]C1 + hydrogen atom, [H]; 108.9

C=CCOC(=O)C(N)C=C:

C-C: vinyl radical, [CH]=C + [CH2]OC(=O)C(N)C=C; 100.3
C-O: C=CC[O] + C=CC(N)[C]=O; 99.6
C-C: C=CCO[C]=O + C=C[CH]N; 70.9
C-N: C=C[CH]C(=O)OCC=C + amino radical, [NH2]; 69.3
C-C: C=CCOC(=O)[CH]N + vinyl radical, [CH]=C; 81.0
C-H: [CH]=CCOC(=O)C(N)C=C + hydrogen atom, [H]; 111.3
C-H: C=[C]COC(=O)C(N)C=C + hydrogen atom, [H]; 109.7
C-H: C=C[CH]OC(=O)C(N)C=C + hydrogen atom, [H]; 83.5
C-H: C=CCOC(=O)[C](N)C=C + hydrogen atom, [H]; 70.0
N-H: C=CCOC(=O)C([NH])C=C + hydrogen atom, [H]; 102.3
C-H: C=[C]C(N)C(=O)OCC=C + hydrogen atom, [H]; 110.4
C-H: [CH]=CC(N)C(=O)OCC=C + hydrogen atom, [H]; 111.9

O=[N+]([O-])COc1cccc(F)c1:

C-O: [CH2][N+](=O)[O-] + [O]c1cccc(F)c1; 65.9
C-O: [O]C[N+](=O)[O-] + Fc1c[c]ccc1; 100.9
C-F: O=[N+]([O-])COc1c[c]ccc1 + fluorine atom, [F]; 126.4
C-H: O=[N+]([O-])[CH]Oc1cccc(F)c1 + hydrogen atom, [H]; 94.9
C-H: O=[N+]([O-])COc1[c]ccc(F)c1 + hydrogen atom, [H]; 113.6
C-H: O=[N+]([O-])COc1c[c]cc(F)c1 + hydrogen atom, [H]; 113.4
C-H: O=[N+]([O-])COc1cc[c]c(F)c1 + hydrogen atom, [H]; 116.3
C-H: O=[N+]([O-])COc1[c]c(F)ccc1 + hydrogen atom, [H]; 115.7
C-N: O=[N+][O-] + [CH2]Oc1cccc(F)c1; 57.3